**Computed isomers of C6H5F3O3S (isolated molecules, 298.15 K, from a machine-learned potential, ±2 kJ/mol)**

{"isomer": "CS(=O)(=O)c1cocc1C(F)(F)F", "delta_h_relative_to_the_lowest_isomer_listed_kj_per_mol": 0}
{"isomer": "CS(=O)(=O)c1ccc(C(F)(F)F)o1", "delta_h_relative_to_the_lowest_isomer_listed_kj_per_mol": 12}